Interaction energies, calculated (gas phase, molecules kept rigid in the shapes that they have in contact, zero with the same shapes far apart, ±0.1 kcal/mol)

**CO[SiH2]CN and toluene (Cc1ccccc1), Si···C**

| distance (Å) | interaction energy (kcal/mol) |
| --- | --- |
| 3.63 | -2.3 |
| 3.83 | -4.4 |
| 4.03 | -4.9 |
| 4.23 | -4.6 |
| 4.43 | -4.1 |
| 4.73 | -3.1 |
| 5.03 | -2.3 |
| 5.53 | -1.4 |
| 6.03 | -0.8 |
| 7.03 | -0.3 |
| 8.03 | -0.2 |
| 10.03 | 0.0 |

**COCC(=O)F and thiophene (c1ccsc1), C···S**

| distance (Å) | interaction energy (kcal/mol) |
| --- | --- |
| 3.30 | -2.2 |
| 3.50 | -4.3 |
| 3.70 | -4.8 |
| 3.90 | -4.5 |
| 4.10 | -4.0 |
| 4.40 | -3.1 |
| 4.70 | -2.3 |
| 5.20 | -1.4 |
| 5.70 | -0.8 |
| 6.70 | -0.3 |
| 7.70 | -0.2 |
| 9.70 | 0.0 |

**C[C@@H]1CCO1 and ethane (CC), C···C**

| distance (Å) | interaction energy (kcal/mol) |
| --- | --- |
| 3.38 | -0.8 |
| 3.58 | -1.8 |
| 3.78 | -2.0 |
| 3.98 | -1.9 |
| 4.18 | -1.6 |
| 4.48 | -1.2 |
| 4.78 | -0.9 |
| 5.28 | -0.5 |
| 5.78 | -0.3 |
| 6.78 | -0.1 |
| 7.78 | -0.1 |
| 9.78 | 0.0 |